# Heats of reaction (computed, gas phase, 298.15 K, from a machine-learned potential, ±0.03 eV)

reaction: type; reaction enthalpy (eV); Gibbs energy of reaction (eV)
COOc1cccc(CBr)c1 + methane (C) = bromomethane (CBr) + COOc1cccc(C)c1: exchange of groups with methane; 0.158; 0.073